Proton affinities, calculated (isolated molecules, 298.15 K, ±0.7 kcal/mol):

**O=C(Oc1nnno1)C1CCCCO1**

| ion formed | atom | proton affinity (kcal/mol) |
| --- | --- | --- |
| O=C(Oc1[nH+]nno1)C1CCCCO1 | N | 201.4 |
| O=C(Oc1n[nH+]no1)C1CCCCO1 | N | 189.3 |
| O=C(Oc1nnno1)C1CCCC[OH+]1 | O | 188.1 |
| [OH+]=C(Oc1nnno1)C1CCCCO1 | O | 186.6 |
| O=C(Oc1nn[nH+]o1)C1CCCCO1 | N | 181.7 |

**O=C(Oc1nnsc1OC(=O)n1ncnn1)C1COC(S)C1**

| ion formed | atom | proton affinity (kcal/mol) |
| --- | --- | --- |
| O=C(Oc1[nH+]nsc1OC(=O)n1ncnn1)C1COC(S)C1 | N | 208.1 |
| O=C(Oc1n[nH+]sc1OC(=O)n1ncnn1)C1COC(S)C1 | N | 206.0 |
| O=C(Oc1nnsc1OC(=O)n1nc[nH+]n1)C1COC(S)C1 | N | 203.0 |
| O=C(Oc1nnsc1OC(=O)n1ncn[nH+]1)C1COC(S)C1 | N | 200.5 |
| O=C(Oc1nnsc1OC(=O)n1ncnn1)C1C[OH+]C(S)C1 | O | 199.2 |
| O=C(Oc1nnsc1OC(=O)n1nnc[nH+]1)C1COC(S)C1 | N | 198.6 |
| O=C(Oc1snnc1OC(=[OH+])C1COC(S)C1)n1ncnn1 | O | 197.6 |
| O=C(Oc1nnsc1OC(=O)n1ncnn1)C1COC([SH2+])C1 | S | 193.4 |
| O=C(Oc1nnsc1OC(=[OH+])n1ncnn1)C1COC(S)C1 | O | 188.8 |

**O=C(Oc1ocnc1C(F)F)c1cccc2c1CCCCCC2**

| ion formed | atom | proton affinity (kcal/mol) |
| --- | --- | --- |
| O=C(Oc1oc[nH+]c1C(F)F)c1cccc2c1CCCCCC2 | N | 213.2 |
| [OH+]=C(Oc1ocnc1C(F)F)c1cccc2c1CCCCCC2 | O | 198.8 |